Conformers, computed (gas phase, atoms numbered as in the SMILES, hydrogens last, from a machine-learned potential, ±0.4 kJ/mol)

C(#C[C@H]1CS[C@@H]2OCCCCC[C@H]2C1)c1cnccn1:

conformer: shape | relative energy (kJ/mol)
1: C2 on C3 equatorial; O7 on C6 equatorial; C12 on C13 equatorial | 0.00
2: differs in other angles | 7.24
3: differs in other angles | 8.73
4: differs in other angles | 20.05
5: differs in other angles | 25.53

C(#C[C@H]1CS[C@@H]2OCCCCC[C@@H]2C1)c1cnccn1:

1: C2 on C3 equatorial; O7 on C6 equatorial; C12 on C13 axial | 0.00
2: differs in other angles | 5.19
3: differs in other angles | 14.64
4: differs in other angles | 14.79

C(#C[C@H]1CSCC[C@H]2CCCN[C@@H]2C1)c1cccnc1:

1: C7 on C8 equatorial; C14 on C13 equatorial | 0.00
2: differs in other angles | 27.18
3: C7 on C8 axial; C14 on C13 axial | 28.05

C(#C[C@H]1CSCC[C@@H]2CCCN[C@@H]2C1)c1cccnc1:

1: C7 on C8 axial; C14 on C13 equatorial | 0.00
2: C7 on C8 axial; C14 on C13 equatorial | 17.61
3: differs in other angles | 21.15
4: C7 on C8 equatorial; C14 on C13 axial | 24.97
5: C7 on C8 axial; C14 on C13 equatorial | 26.61

C(#C[C@H]1Cc2ccccc2CN1)c1nnnc2ncccc12:

conformer: shape; relative energy (kJ/mol)
1: differs in other angles; 0.00
2: differs in other angles; 3.44
3: differs in other angles; 5.15
4: differs in other angles; 5.74
5: differs in other angles; 8.21

C(#C[C@H]1Cc2nc[nH]c21)[C@@H]1CCCOC1:

1: C1 on C10 equatorial; 0.00
2: differs in other angles; 23.73
3: differs in other angles; 25.60
4: differs in other angles; 27.42